Geometry (calculated, isolated molecules, Å, at the energy minimum):

**CO[C@@]1(F)CN(COCCO)[C@H]2CNCO[C@@H]21, C10H19FN2O4**

36
CO[C@@]1(F)CN(COCCO)[C@H]2CNCO[C@@H]21
C 0.5468 0.4778 2.1639
H -1.5642 0.3364 4.0532
H -1.0285 2.2291 0.3516
H -0.5490 1.2867 -3.7608
C 0.8087 -0.3664 -0.1259
H -0.1652 -2.0651 -2.6614
H -0.6355 -2.0532 3.8168
O -0.5389 2.4108 -2.0088
H -0.7810 -0.1479 -1.5326
C 0.6772 -1.8803 -0.1072
N 1.3347 -2.4192 -1.3002
H -0.0287 1.2355 2.7046
O 0.5094 -0.7582 2.8108
H -1.0504 -1.9271 2.1017
H -1.7852 0.2369 1.4968
F 1.6181 2.0760 -1.4522
H -1.0403 2.9944 -3.8707
H 0.7029 2.4564 0.6826
H 1.4803 -2.1620 -3.3494
H 1.6035 0.7695 2.1646
H 0.6773 2.5689 -3.6868
N 0.0164 0.4284 0.8110
C -0.3417 2.2992 -3.4186
O -2.4673 0.2272 2.1870
C -0.0395 1.7937 0.2297
C 0.8879 -1.8047 -2.5136
O 1.0001 -0.3711 -2.5458
H 1.8756 -0.1037 -0.0599
H -0.3807 -2.1539 -0.1429
H -2.7021 -0.9833 3.7962
C -1.9081 -0.4043 3.3228
H 1.1164 -2.3276 0.7807
H 2.3386 -2.3264 -1.2156
C -0.7767 -1.3559 2.9929
C 0.3091 1.6462 -1.2553
C 0.2801 0.1372 -1.4593

Rotational constants (GHz): 0.688, 0.347, 0.276

**CO[C@@]1(F)CN(COCCO)[C@H]2CNCO[C@H]21, C10H19FN2O4**

36
CO[C@@]1(F)CN(COCCO)[C@H]2CNCO[C@H]21
C 3.3185 2.6261 0.0480
N 0.7231 -1.1721 -0.1702
C 3.4455 1.1747 -0.3494
H 0.0185 -1.8832 1.6939
H -0.3443 -1.8579 -2.8604
H 2.8147 3.1727 -0.7549
O -2.4311 -1.2561 0.1220
H -2.4048 -0.5864 -2.6924
F -0.2447 1.3309 1.1154
C -2.6385 0.7663 2.4532
H 2.2100 -1.0309 -1.5871
C -1.4988 -0.2215 -0.0796
H -4.0028 -0.9325 -1.2001
C -3.1338 -1.5854 -1.0835
H -3.3550 0.4699 1.6884
H 3.9788 1.0787 -1.3023
O 2.6202 2.7602 1.2664
H -1.9855 0.6936 -0.4306
H -2.3723 1.8156 2.3390
H -3.0710 0.6061 3.4346
O 2.1248 0.6848 -0.4458
H -3.4644 -2.6094 -0.9216
C -0.9285 -1.7753 -1.9456
C 2.0184 -0.7277 -0.5528
H 4.3060 3.0608 0.1924
C -0.3723 -0.6839 -1.0257
C -0.7663 0.0327 1.2418
H 1.2196 -0.5757 1.8077
H 2.7652 -1.1964 0.0945
H -0.8761 -2.7318 -1.4268
H -0.0320 0.1720 -1.6149
H 3.9945 0.6211 0.4204
C 0.3774 -0.9615 1.2362
O -1.4785 -0.0585 2.3968
N -2.3243 -1.5024 -2.2719
H 1.7898 2.2823 1.1648

Rotational constants (GHz): 0.723, 0.340, 0.263